## Conformers (computed, gas phase, atoms numbered as in the SMILES, hydrogens last, machine-learned potential, ±0.1 kcal/mol)

### O=C(O[C@@H]1CCCNCO1)[C@H]1CN[C@@H]2SCOCC[C@@H]21

conformer: shape, relative energy (kcal/mol)
1: O1-C2-O3-C4 9°; C2-O3-C4-C5 -162°; O1-C2-C11-C12 135°, 0.00
2: O1-C2-O3-C4 0°; C2-O3-C4-C5 -80°; O1-C2-C11-C12 -16°, 0.60
3: O1-C2-O3-C4 2°; C2-O3-C4-C5 -90°; O1-C2-C11-C12 -110°, 1.37
4: O1-C2-O3-C4 4°; C2-O3-C4-C5 -160°; O1-C2-C11-C12 33°, 1.48
5: O1-C2-O3-C4 2°; C2-O3-C4-C5 -84°; O1-C2-C11-C12 -129°, 2.08

### O=C(O[C@@H]1CCCNCO1)[C@H]1CN[C@@H]2SCOCC[C@H]21

1: O1-C2-O3-C4 -2°; C2-O3-C4-C5 -80°; O1-C2-C11-C12 125°, 0.00
2: O1-C2-O3-C4 10°; C2-O3-C4-C5 -158°; O1-C2-C11-C12 145°, 1.25
3: O1-C2-O3-C4 3°; C2-O3-C4-C5 -160°; O1-C2-C11-C12 -25°, 1.51
4: O1-C2-O3-C4 6°; C2-O3-C4-C5 -160°; O1-C2-C11-C12 150°, 2.06

### O=C(O[C@@H]1CCCO1)c1cc2ccccc2nn1

1: O1-C2-O3-C4 4°; C2-O3-C4-C5 -164°; O1-C2-C9-C10 1°, 0.00
2: O1-C2-O3-C4 0°; C2-O3-C4-C5 -85°; O1-C2-C9-C10 -8°, 0.42
3: O1-C2-O3-C4 5°; C2-O3-C4-C5 -162°; O1-C2-C9-C10 -1°, 0.55
4: O1-C2-O3-C4 4°; C2-O3-C4-C5 -84°; O1-C2-C9-C10 -171°, 1.76

### O=C(O[C@@H]1CCCO1)c1ccncc1S(=O)(=O)CF

1: O1-C2-O3-C4 -3°; C2-O3-C4-C5 -80°; O1-C2-C9-C10 -115°; C13-C14-S15-O16 -145°; C14-S15-C18-F19 -61°, 0.00
2: O1-C2-O3-C4 -5°; C2-O3-C4-C5 -67°; O1-C2-C9-C10 -39°; C13-C14-S15-O16 13°; C14-S15-C18-F19 60°, 1.44
3: O1-C2-O3-C4 4°; C2-O3-C4-C5 -82°; O1-C2-C9-C10 126°; C13-C14-S15-O16 143°; C14-S15-C18-F19 60°, 2.13
4: O1-C2-O3-C4 -1°; C2-O3-C4-C5 -152°; O1-C2-C9-C10 -111°; C13-C14-S15-O16 -144°; C14-S15-C18-F19 -178°, 3.91

### O=C(O[C@@H]1CCCS1)c1cccnc1/C=C/c1ccccc1

1: O1-C2-O3-C4 8°; C2-O3-C4-C5 -168°; O1-C2-C9-C10 43°; N13-C14-C15-C16 13°; C15-C16-C17-C18 15°, 0.00
2: O1-C2-O3-C4 5°; C2-O3-C4-C5 -172°; O1-C2-C9-C10 44°; N13-C14-C15-C16 -142°; C15-C16-C17-C18 15°, 0.73
3: O1-C2-O3-C4 8°; C2-O3-C4-C5 -167°; O1-C2-C9-C10 45°; N13-C14-C15-C16 11°; C15-C16-C17-C18 -171°, 2.17
4: O1-C2-O3-C4 0°; C2-O3-C4-C5 -83°; O1-C2-C9-C10 159°; N13-C14-C15-C16 2°; C15-C16-C17-C18 -170°, 2.41
5: O1-C2-O3-C4 1°; C2-O3-C4-C5 -78°; O1-C2-C9-C10 163°; N13-C14-C15-C16 -1°; C15-C16-C17-C18 -171°, 3.96

### O=C(O[C@@H]1CCCS1)c1ccnc(Nc2ccccc2)c1

1: O1-C2-O3-C4 3°; C2-O3-C4-C5 -171°; O1-C2-C9-C10 -178°; N12-C13-N14-C15 171°; C13-N14-C15-C16 147°, 0.00
2: O1-C2-O3-C4 2°; C2-O3-C4-C5 -85°; O1-C2-C9-C10 4°; N12-C13-N14-C15 175°; C13-N14-C15-C16 -39°, 0.89
3: O1-C2-O3-C4 1°; C2-O3-C4-C5 -85°; O1-C2-C9-C10 -177°; N12-C13-N14-C15 169°; C13-N14-C15-C16 -33°, 0.90
4: O1-C2-O3-C4 1°; C2-O3-C4-C5 -88°; O1-C2-C9-C10 -2°; N12-C13-N14-C15 162°; C13-N14-C15-C16 -30°, 0.94
5: O1-C2-O3-C4 3°; C2-O3-C4-C5 -84°; O1-C2-C9-C10 -176°; N12-C13-N14-C15 -2°; C13-N14-C15-C16 8°, 1.44